# Reaction enthalpies from bond strengths, computed (gas phase, 298.15 K, bond dissociation enthalpies in kJ/mol, ±3 kJ/mol)

CC(=O)CC(=O)c1cccc(CO)c1 + hydrogen bromide, Br -> OCBr + CC(=O)CC(=O)c1ccccc1: ΔH 21.3 kJ/mol
  broken: C-C in CC(=O)CC(=O)c1cccc(CO)c1 415.9, Br-H in hydrogen bromide, Br 364.7
  formed: C-Br in OCBr 287.5, C-H in CC(=O)CC(=O)c1ccccc1 471.8